# Calculated bonds broken and formed (gas phase, 298.15 K, bond dissociation enthalpies in kJ/mol, machine-learned potential, ±2 kJ/mol)

O=C(CCl)Cc1ccccc1 + Br -> O=C(Cc1ccccc1)C(Cl)Br + [H][H]
Broken: C-H in O=C(CCl)Cc1ccccc1 376.5, Br-H in Br 364.7
Formed: C-Br in O=C(Cc1ccccc1)C(Cl)Br 232.3, H-H in [H][H] 435.4
ΔH = 741.2 - 667.7 = 73.5 kJ/mol

CC(N)C(=O)OCCN + C -> CC(=O)OCCN + CCN
Broken: C-C in CC(N)C(=O)OCCN 358.8, C-H in C 438.0
Formed: C-C in CC(=O)OCCN 393.3, C-H in CCN 383.8
ΔH = 796.8 - 777.1 = 19.7 kJ/mol

COC(=O)CCc1cccc(CO)c1 + CCl -> C + COC(=O)CCc1cccc(C(O)Cl)c1
Broken: H-C in COC(=O)CCc1cccc(CO)c1 348.1, C-Cl in CCl 349.7
Formed: H-C in C 438.0, C-Cl in COC(=O)CCc1cccc(C(O)Cl)c1 298.4
ΔH = 697.8 - 736.4 = -38.6 kJ/mol